Calculated bond dissociation enthalpy by substituent (isolated molecules, 298.15 K, from a machine-learned potential, ±2 kJ/mol)

substituent: molecule | product | bond dissociation enthalpy (kJ/mol)
chloro: CC(C)C(N)C(=O)OCCl | CC(C)[CH]C(=O)OCCl + [NH2] | 332.3
H: COC(=O)C(N)C(C)C | COC(=O)[CH]C(C)C + [NH2] | 336.7
phenyl: CC(C)C(N)C(=O)OCc1ccccc1 | CC(C)[CH]C(=O)OCc1ccccc1 + [NH2] | 341.5
carbamoyl: CC(C)C(N)C(=O)OCC(N)=O | CC(C)[CH]C(=O)OCC(N)=O + [NH2] | 337.9
acetyl: CC(=O)COC(=O)C(N)C(C)C | CC(=O)COC(=O)[CH]C(C)C + [NH2] | 339.1
nitro: CC(C)C(N)C(=O)OC[N+](=O)[O-] | CC(C)[CH]C(=O)OC[N+](=O)[O-] + [NH2] | 337.1
isopropyl: CC(C)COC(=O)C(N)C(C)C | CC(C)[CH]C(=O)OCC(C)C + [NH2] | 338.5
hydroxy: CC(C)C(N)C(=O)OCO | CC(C)[CH]C(=O)OCO + [NH2] | 335.9
fluoro: CC(C)C(N)C(=O)OCF | CC(C)[CH]C(=O)OCF + [NH2] | 332.5
methoxycarbonyl: COC(=O)COC(=O)C(N)C(C)C | COC(=O)COC(=O)[CH]C(C)C + [NH2] | 341.9
ethynyl: C#CCOC(=O)C(N)C(C)C | C#CCOC(=O)[CH]C(C)C + [NH2] | 337.1
formyl: CC(C)C(N)C(=O)OCC=O | CC(C)[CH]C(=O)OCC=O + [NH2] | 336.2
acetoxy: CC(=O)OCOC(=O)C(N)C(C)C | CC(=O)OCOC(=O)[CH]C(C)C + [NH2] | 342.0
dimethylamino: CC(C)C(N)C(=O)OCN(C)C | CC(C)[CH]C(=O)OCN(C)C + [NH2] | 340.8
trifluoromethyl: CC(C)C(N)C(=O)OCC(F)(F)F | CC(C)[CH]C(=O)OCC(F)(F)F + [NH2] | 337.2
cyano: CC(C)C(N)C(=O)OCC#N | CC(C)[CH]C(=O)OCC#N + [NH2] | 335.9
methylthio: CSCOC(=O)C(N)C(C)C | CSCOC(=O)[CH]C(C)C + [NH2] | 338.2
methoxy: COCOC(=O)C(N)C(C)C | COCOC(=O)[CH]C(C)C + [NH2] | 338.4
benzyl: CC(C)C(N)C(=O)OCCc1ccccc1 | CC(C)[CH]C(=O)OCCc1ccccc1 + [NH2] | 341.5
cyclopropyl: CC(C)C(N)C(=O)OCC1CC1 | CC(C)[CH]C(=O)OCC1CC1 + [NH2] | 337.5